Electron affinities of radicals, calculated (isolated molecules, 298.15 K, from a machine-learned potential, ±0.5 kcal/mol):

radical,anion,electron affinity (kcal/mol)
NCN1CCC(C(F)(F)F)[CH]C1=O,NCN1CCC(C(F)(F)F)[CH-]C1=O,47.3
C=CC(=O)[CH]C=O,C=CC(=O)[CH-]C=O,66.7